## Reaction enthalpies from bond strengths, computed (gas phase, 298.15 K, bond dissociation enthalpies in kJ/mol, machine-learned potential, ±2 kJ/mol)

N#Cc1ccc(CC(N)C(N)=O)cc1 + BrBr → N#Cc1ccc(CBr)cc1 + NC(=O)C(N)Br; broken C-C in N#Cc1ccc(CC(N)C(N)=O)cc1 260.1, Br-Br in BrBr 192.5; formed C-Br in N#Cc1ccc(CBr)cc1 238.7, C-Br in NC(=O)C(N)Br 233.2; ΔH 452.6 - 471.9 = -19.3 kJ/mol

NC(=O)C(N)CBr + ClCl → NC(=O)Cl + NC(Cl)CBr; broken C-C in NC(=O)C(N)CBr 319.4, Cl-Cl in ClCl 242.0; formed C-Cl in NC(=O)Cl 353.2, C-Cl in NC(Cl)CBr 314.5; ΔH 561.4 - 667.7 = -106.3 kJ/mol